Computed bonds broken and formed (isolated molecules, 298.15 K, bond dissociation enthalpies in kcal/mol, from a machine-learned potential, ±0.5 kcal/mol)

CCCC(O)C=O + hydrogen sulfide, S -> O=CS + 1-butanol, CCCCO; broken C-C in CCCC(O)C=O 81.7, S-H in hydrogen sulfide, S 90.9; formed C-S in O=CS 73.9, C-H in 1-butanol, CCCCO 94.9; ΔH 172.6 - 168.8 = 3.8 kcal/mol

CC(CCC#N)C(C)(C)C + water, O -> tert-butanol, CC(C)(C)O + CCCCC#N; broken C-C in CC(CCC#N)C(C)(C)C 82.2, O-H in water, O 118.6; formed C-O in tert-butanol, CC(C)(C)O 96.1, C-H in CCCCC#N 99.1; ΔH 200.8 - 195.2 = 5.6 kcal/mol

CC(C)(C)CCc1cccc(-c2ccccc2)c1 + hydrogen, [H][H] -> biphenyl, c1ccc(-c2ccccc2)cc1 + CCC(C)(C)C; broken C-C in CC(C)(C)CCc1cccc(-c2ccccc2)c1 102.4, H-H in hydrogen, [H][H] 104.1; formed C-H in biphenyl, c1ccc(-c2ccccc2)cc1 112.6, C-H in CCC(C)(C)C 100.7; ΔH 206.5 - 213.3 = -6.8 kcal/mol

CCOC1CCCC1 + chloromethane, CCl -> methane, C + CCOC1(Cl)CCCC1; broken H-C in CCOC1CCCC1 93.9, C-Cl in chloromethane, CCl 83.6; formed H-C in methane, C 104.7, C-Cl in CCOC1(Cl)CCCC1 84.6; ΔH 177.5 - 189.3 = -11.8 kcal/mol